# Conformers of C[S@](=O)c1cccc(CC(C)(C)C)c1 (calculated, isolated molecules, atoms numbered as in the SMILES, hydrogens last, from a machine-learned potential, ±0.1 kcal/mol)

conformer: shape | relative energy (kcal/mol)
1: C1-S2-C4-C5 -79°; C7-C8-C9-C10 90°; C8-C9-C10-C11 -62° | 0.00
2: C1-S2-C4-C5 -80°; C7-C8-C9-C10 -91°; C8-C9-C10-C11 -180° | 0.00
3: C1-S2-C4-C5 105°; C7-C8-C9-C10 -90°; C8-C9-C10-C11 -61° | 0.05